Distorted molecules, calculated positions (Å), displacements from the relaxed shape (Å), forces (eV/Å, ±0.009) and work on the way back, half of force times distance (eV). Atoms in the order of the SMILES, hydrogens last

## CP(C)/C(CC#N)=N\O

atom x y z dx dy dz Fx Fy Fz work
C1 0.744 0.528 -1.786 0.000 0.000 0.000 -0.273 0.131 -1.257 0.000
P2 -0.320 -0.761 -1.023 0.000 0.000 0.000 -0.412 0.584 -2.802 0.000
C3 -1.860 0.215 -0.794 0.000 0.000 0.000 -0.166 0.073 0.052 0.000
C4 0.460 -0.546 0.428 0.159 0.211 -0.280 -5.037 -6.596 8.433 2.277
C5 1.530 0.001 1.157 0.000 0.000 0.000 2.781 2.286 -0.732 0.000
C6 1.260 1.437 1.264 0.000 0.000 0.000 0.592 0.493 0.277 0.000
N7 1.023 2.566 1.336 0.000 0.000 0.000 -0.105 0.063 -0.012 0.000
N8 -0.228 -1.459 1.641 0.000 0.000 0.000 1.591 2.542 -3.924 0.000
O9 -1.365 -2.133 1.187 0.000 0.000 0.000 0.609 0.559 -0.300 0.000
H10 0.362 0.685 -2.795 0.000 0.000 0.000 0.194 0.195 -0.106 0.000
H11 1.768 0.169 -1.884 0.000 0.000 0.000 -0.008 -0.041 0.026 0.000
H12 0.737 1.483 -1.262 0.000 0.000 0.000 -0.075 -0.084 0.033 0.000
H13 -2.278 0.416 -1.780 0.000 0.000 0.000 0.015 -0.052 -0.033 0.000
H14 -2.575 -0.373 -0.226 0.000 0.000 0.000 0.000 -0.003 0.017 0.000
H15 -1.674 1.160 -0.286 0.000 0.000 0.000 0.051 -0.039 -0.003 0.000
H16 2.355 -0.144 0.460 0.000 0.000 0.000 0.894 0.488 0.362 0.000
H17 1.833 -0.372 2.134 0.000 0.000 0.000 -0.652 -0.519 -0.185 0.000
H18 -1.612 -2.663 1.947 0.000 0.000 0.000 0.000 -0.083 0.154 0.000

Sum of the work: 2.277 eV. Energy above the relaxed shape: 3.056 eV

## O=C1NC(=O)[C@H](c2ccc(F)cc2)[C@H]1Cl

atom x y z dx dy dz Fx Fy Fz work
O1 -3.407 2.519 -0.549 0.000 0.000 0.000 0.055 -0.030 0.013 0.000
C2 -2.287 2.101 -0.473 0.000 0.000 0.000 -0.040 0.035 -0.019 0.000
N3 -1.181 2.607 -1.134 0.000 0.000 0.000 0.012 -0.022 0.032 0.000
C4 0.025 2.011 -0.800 0.000 0.000 0.000 0.012 0.048 -0.085 0.000
O5 1.084 2.268 -1.307 0.000 0.000 0.000 -0.008 -0.034 0.029 0.000
C6 -0.257 1.029 0.334 0.000 0.000 0.000 -0.009 0.055 0.041 0.000
C7 0.493 -0.270 0.268 0.000 0.000 0.000 0.019 -0.076 -0.008 0.000
C8 0.806 -0.938 1.451 0.000 0.000 0.000 -0.052 0.108 -0.199 0.000
C9 1.429 -2.179 1.427 0.000 0.000 0.000 0.553 -1.084 0.108 0.000
C10 1.737 -2.736 0.200 0.000 0.000 0.000 1.318 -2.617 -0.066 0.000
F11 2.523 -4.291 0.155 0.181 -0.358 -0.010 -2.358 4.667 0.135 1.049
C12 1.448 -2.100 -0.993 0.000 0.000 0.000 0.545 -1.055 -0.160 0.000
C13 0.822 -0.861 -0.951 0.000 0.000 0.000 -0.046 0.087 0.199 0.000
C14 -1.783 0.888 0.308 0.000 0.000 0.000 -0.028 -0.051 0.016 0.000
Cl15 -2.522 0.780 1.907 0.000 0.000 0.000 0.013 0.002 -0.005 0.000
H16 -1.245 3.367 -1.793 0.000 0.000 0.000 0.007 0.002 -0.004 0.000
H17 0.016 1.562 1.249 0.000 0.000 0.000 0.002 -0.010 -0.004 0.000
H18 0.555 -0.486 2.402 0.000 0.000 0.000 0.027 -0.063 0.013 0.000
H19 1.677 -2.707 2.335 0.000 0.000 0.000 -0.022 0.046 0.015 0.000
H20 1.717 -2.567 -1.929 0.000 0.000 0.000 -0.021 0.041 -0.027 0.000
H21 0.611 -0.348 -1.879 0.000 0.000 0.000 0.030 -0.054 -0.021 0.000
H22 -2.077 -0.006 -0.240 0.000 0.000 0.000 -0.008 0.004 -0.007 0.000

Sum of the work: 1.049 eV. Energy above the relaxed shape: 1.554 eV

## CC[C@H](O)C(=O)Cc1ccc(OC)cc1

atom x y z dx dy dz Fx Fy Fz work
C1 -3.488 -1.688 -1.055 0.009 -0.010 0.009 0.432 2.010 -1.538 0.015
C2 -1.974 -1.712 -1.076 0.002 -0.008 -0.010 0.668 0.043 0.125 0.000
C3 -1.352 -1.833 0.343 0.030 0.009 0.007 -1.792 -0.538 -0.003 0.029
O4 -1.731 -3.092 0.888 -0.006 -0.008 -0.005 -0.162 0.436 0.761 0.003
C5 -1.859 -0.708 1.267 -0.012 0.014 0.012 0.506 -0.633 -0.789 0.012
O6 -2.407 -0.974 2.310 0.021 0.022 0.026 -0.201 -0.135 0.208 0.001
C7 -1.582 0.699 0.837 -0.030 -0.011 -0.024 1.585 0.175 1.761 0.046
C8 -0.078 0.920 0.647 0.001 -0.023 0.009 0.135 0.156 0.117 0.001
C9 0.863 0.814 1.710 0.044 0.006 0.006 -2.207 -0.344 0.342 0.049
C10 2.190 1.005 1.497 0.015 0.018 -0.022 0.330 -0.766 2.069 0.027
C11 2.643 1.286 0.231 -0.031 -0.022 -0.022 3.041 0.448 0.850 0.061
O12 4.012 1.439 0.184 -0.009 -0.021 0.012 -0.032 0.111 -1.081 0.008
C13 4.561 1.768 -1.113 0.007 -0.001 -0.012 -1.949 -1.532 0.183 0.007
C14 1.820 1.452 -0.809 0.023 0.000 0.008 -2.444 -0.137 -0.745 0.031
C15 0.436 1.254 -0.583 0.007 -0.012 0.028 -0.596 0.081 -1.517 0.024
H16 -3.924 -1.615 -2.071 -0.037 0.015 0.008 0.363 -0.178 0.449 0.006
H17 -3.868 -2.517 -0.583 0.022 0.057 0.005 -0.858 -2.063 1.028 0.066
H18 -3.865 -0.821 -0.524 0.019 -0.007 -0.004 -0.014 0.249 0.183 0.001
H19 -1.566 -0.792 -1.524 0.003 0.017 0.016 -0.129 -0.333 -0.079 0.004
H20 -1.615 -2.578 -1.668 0.002 -0.021 -0.025 -0.090 0.510 0.331 0.010
H21 -0.284 -1.769 0.263 0.008 -0.009 0.001 0.657 0.062 0.039 -0.002
H22 -2.177 -2.911 1.751 -0.022 -0.027 0.016 0.534 -0.014 -0.913 0.013
H23 -1.924 1.317 1.657 0.016 -0.027 0.000 -0.125 0.240 0.188 0.004
H24 -2.128 0.986 -0.012 -0.024 0.048 0.041 -0.622 0.161 -1.378 0.017
H25 0.451 0.562 2.700 0.007 0.005 0.011 0.495 0.140 -0.388 0.000
H26 2.885 0.856 2.356 0.013 -0.029 0.018 -0.425 0.329 -1.047 0.017
H27 4.318 0.975 -1.864 -0.010 -0.009 -0.040 0.125 0.552 0.605 0.015
H28 5.590 1.796 -0.973 -0.039 -0.043 -0.006 1.714 0.189 0.207 0.038
H29 4.173 2.704 -1.458 0.002 -0.018 0.012 -0.142 0.626 -0.190 0.007
H30 2.133 1.716 -1.783 -0.022 0.012 0.020 0.377 0.151 -0.662 0.010
H31 -0.270 1.341 -1.451 -0.025 -0.039 -0.001 0.824 0.007 0.880 0.011

Sum of the work: 0.531 eV. Energy above the relaxed shape: 0.524 eV

## O=C(CCCO)Cc1ccc(C(F)(F)F)cc1

atom x y z dx dy dz Fx Fy Fz work
O1 0.385 2.123 -2.314 -0.057 -0.078 0.014 6.121 8.533 -1.571 0.518
C2 -0.259 1.229 -2.151 0.000 0.000 0.000 -5.595 -7.655 1.458 0.000
C3 -1.655 1.337 -1.577 0.000 0.000 0.000 -0.435 -0.297 0.108 0.000
C4 -1.780 2.443 -0.537 0.000 0.000 0.000 0.053 -0.047 -0.038 0.000
C5 -0.946 2.161 0.695 0.000 0.000 0.000 -0.022 -0.004 0.031 0.000
O6 -1.392 0.929 1.252 0.000 0.000 0.000 -0.006 0.038 -0.032 0.000
C7 0.256 -0.172 -2.441 0.000 0.000 0.000 -0.091 -0.565 0.020 0.000
C8 0.609 -0.808 -1.120 0.000 0.000 0.000 -0.019 -0.011 -0.080 0.000
C9 1.679 -0.301 -0.380 0.000 0.000 0.000 0.006 -0.018 0.035 0.000
C10 1.966 -0.803 0.881 0.000 0.000 0.000 -0.011 0.020 -0.007 0.000
C11 1.179 -1.822 1.412 0.000 0.000 0.000 0.041 0.012 0.013 0.000
C12 1.438 -2.300 2.808 0.000 0.000 0.000 -0.038 0.005 -0.024 0.000
F13 1.005 -3.548 3.005 0.000 0.000 0.000 0.010 0.005 0.005 0.000
F14 2.738 -2.271 3.118 0.000 0.000 0.000 0.011 -0.007 0.006 0.000
F15 0.809 -1.524 3.709 0.000 0.000 0.000 0.008 -0.004 0.008 0.000
C16 0.121 -2.346 0.680 0.000 0.000 0.000 -0.032 -0.028 0.024 0.000
C17 -0.159 -1.837 -0.581 0.000 0.000 0.000 0.010 0.024 -0.024 0.000
H18 -1.949 0.379 -1.147 0.000 0.000 0.000 -0.054 0.032 0.011 0.000
H19 -2.322 1.531 -2.422 0.000 0.000 0.000 0.002 -0.010 0.021 0.000
H20 -2.824 2.542 -0.243 0.000 0.000 0.000 -0.017 0.015 0.006 0.000
H21 -1.458 3.390 -0.968 0.000 0.000 0.000 -0.002 0.024 0.006 0.000
H22 -1.064 2.975 1.415 0.000 0.000 0.000 0.004 -0.010 -0.004 0.000
H23 0.112 2.098 0.424 0.000 0.000 0.000 0.004 -0.007 0.004 0.000
H24 -0.763 0.647 1.919 0.000 0.000 0.000 0.021 -0.013 0.021 0.000
H25 1.131 -0.086 -3.084 0.000 0.000 0.000 -0.017 0.017 0.009 0.000
H26 -0.513 -0.758 -2.944 0.000 0.000 0.000 0.023 -0.045 -0.011 0.000
H27 2.278 0.500 -0.792 0.000 0.000 0.000 0.009 -0.008 0.003 0.000
H28 2.796 -0.409 1.450 0.000 0.000 0.000 -0.002 -0.004 0.001 0.000
H29 -0.483 -3.139 1.095 0.000 0.000 0.000 0.011 0.007 -0.001 0.000
H30 -0.990 -2.236 -1.146 0.000 0.000 0.000 0.005 -0.002 0.005 0.000

Sum of the work: 0.518 eV. Energy above the relaxed shape: 0.463 eV